Proton affinities (calculated, isolated molecules, 298.15 K, machine-learned potential, ±1.9 kJ/mol)

C1CCOCSCC1:

| ion formed | atom | proton affinity (kJ/mol) |
| --- | --- | --- |
| C1CCOC[SH+]CC1 | S | 856 |
| C1CC[OH+]CSCC1 | O | 829 |

CCCOC(=O)CC#N:

| ion formed | atom | proton affinity (kJ/mol) |
| --- | --- | --- |
| CCCOC(=[OH+])CC#N | O | 797 |
| CCCOC(=O)CC#[NH+] | N | 791 |
| CCC[OH+]C(=O)CC#N | O | 727 |

C#CCC1OC1CC:

| ion formed | atom | proton affinity (kJ/mol) |
| --- | --- | --- |
| C#CCC1[OH+]C1CC | O | 839 |

OCc1nc(S)co1:

| ion formed | atom | proton affinity (kJ/mol) |
| --- | --- | --- |
| OCc1[nH+]c(S)co1 | N | 904 |
| OCc1nc([SH2+])co1 | S | 764 |

C=CC(N)CC1CCC1:

| ion formed | atom | proton affinity (kJ/mol) |
| --- | --- | --- |
| C=CC([NH3+])CC1CCC1 | N | 933 |

CCC(O)CCl:

| ion formed | atom | proton affinity (kJ/mol) |
| --- | --- | --- |
| CCC([OH2+])CCl | O | 785 |

N#Cn1cncn1:

| ion formed | atom | proton affinity (kJ/mol) |
| --- | --- | --- |
| N#Cn1c[nH+]cn1 | N | 816 |
| N#Cn1cnc[nH+]1 | N | 772 |
| [NH+]#Cn1cncn1 | N | 740 |

NC(=O)C1COC(N)C1:

| ion formed | atom | proton affinity (kJ/mol) |
| --- | --- | --- |
| NC(=O)C1COC([NH3+])C1 | N | 973 |

CC(O)COP(=O)(O)O:

| ion formed | atom | proton affinity (kJ/mol) |
| --- | --- | --- |
| CC(O)COP(O)(O)=[OH+] | O | 892 |
| CC(O)C[OH+]P(=O)(O)O | O | 768 |

NCC(O)CS:

| ion formed | atom | proton affinity (kJ/mol) |
| --- | --- | --- |
| [NH3+]CC(O)CS | N | 941 |

CC(C)(C)C1CC(S)C1:

| ion formed | atom | proton affinity (kJ/mol) |
| --- | --- | --- |
| CC(C)(C)C1CC([SH2+])C1 | S | 814 |